Geometry (calculated, isolated molecules, Å, at the energy minimum)

34
C13H18N2O
H 1.671 -0.146 -2.180
C 2.811 -2.031 -0.813
H 1.922 0.209 1.554
H -2.675 -0.649 -0.194
H 2.745 -2.191 -1.882
C -2.068 -0.339 -1.041
H 2.088 1.117 -1.015
C 2.268 -0.876 -0.260
C 3.509 -2.783 1.366
C -0.480 1.371 -1.514
H -2.647 1.676 -1.704
N 0.196 0.332 -0.747
O -4.303 1.998 0.114
H 3.847 -3.876 -0.449
H -3.859 1.830 2.800
H -2.563 -0.684 -1.947
H -3.804 3.501 2.259
H -0.072 2.356 -1.290
H -0.456 -1.591 -0.178
C 2.351 -0.685 1.120
H -0.404 1.192 -2.599
H -2.293 2.647 2.631
C 3.431 -2.982 -0.006
H 3.989 -3.520 1.995
C -3.290 2.544 2.209
C 1.587 0.152 -1.122
C -1.918 1.196 -1.058
H 3.028 -1.469 2.996
C -3.280 2.080 0.773
H -0.343 -1.339 -1.925
N -2.059 1.776 0.263
H -1.273 1.680 0.884
C 2.967 -1.630 1.928
C -0.622 -0.865 -0.971

Structure: CC(=O)N[C@@H]1CCN(Cc2ccccc2)C1

21
C6H11ClN2O
H -2.213 -3.035 -1.834
H 2.103 1.078 2.329
H -3.014 -2.132 -0.554
H -1.321 1.384 0.012
H -1.575 -3.093 -0.175
C -1.224 -1.245 -1.268
H -0.219 -1.405 0.501
C 1.824 0.241 0.302
C -2.045 -2.462 -0.926
C -0.242 1.482 0.086
C 0.512 0.296 -0.518
C 1.665 1.329 1.366
N 0.204 1.411 1.480
H 0.074 2.422 -0.383
H 2.698 0.416 -0.320
H 1.935 -0.740 0.759
O -1.436 -0.573 -2.262
H 0.682 0.455 -1.579
N -0.223 -0.945 -0.392
H 2.079 2.283 1.023
Cl -0.263 2.833 2.354

Structure: CC(=O)N[C@@H]1CCN(Cl)C1

22
C6H12N2O2
H 3.109 -0.864 -0.597
H -1.256 -0.068 -0.469
H -3.575 1.559 1.510
H 0.674 0.101 1.728
H 2.262 1.151 0.346
H -3.282 0.836 -0.088
C 0.508 -0.130 0.680
H 0.074 -2.013 -2.455
C 0.760 -1.612 0.368
N -0.865 0.238 0.405
C -2.900 1.529 0.659
C 1.527 0.597 -0.234
H -2.860 2.528 0.228
H 1.002 1.302 -0.873
H -0.121 -2.237 0.481
H 1.557 -1.998 1.003
C -1.520 1.165 1.150
C 2.179 -0.528 -1.057
N 1.263 -1.677 -1.007
H 2.376 -0.268 -2.092
O -1.037 1.675 2.147
O 0.126 -1.285 -1.834

Structure: CC(=O)N[C@@H]1CCN(O)C1

22
C7H11N3O
C -1.925 -0.188 -0.095
O -1.574 0.093 1.038
H 0.794 0.739 1.680
N -1.028 -0.393 -1.099
H 1.454 1.508 -1.170
C 0.779 1.058 -0.441
H -1.342 -0.565 -2.037
H -3.834 0.668 -0.431
C 1.520 0.774 0.869
N 3.360 2.554 1.401
C -3.371 -0.315 -0.495
H 1.220 -2.174 -0.658
C 2.084 -0.633 0.628
H -3.504 -0.707 -1.501
C 0.914 -1.319 -0.057
H -0.074 1.713 -0.293
C 2.541 1.769 1.178
H 2.382 -1.129 1.548
H 2.947 -0.575 -0.035
H 0.178 -1.641 0.681
N 0.347 -0.270 -0.928
H -3.870 -0.967 0.217

Structure: CC(=O)NN1CC[C@@H](C#N)C1

24
C7H11F3N2O
H 3.916 0.415 1.373
H 3.076 1.178 2.736
H 3.217 -0.574 2.672
F -2.476 -1.533 -2.307
C -0.123 -0.942 -0.660
H 0.267 -1.563 0.141
C -1.619 0.915 -0.952
H -1.731 -0.479 0.691
H -0.271 1.755 0.506
C 1.744 0.239 1.383
H -1.710 0.880 -2.038
H -2.445 1.496 -0.549
C 3.084 0.320 2.068
H 2.654 0.458 -0.455
H 0.054 2.309 -1.154
C -0.263 1.464 -0.546
F -3.831 -1.015 -0.716
N 0.641 0.323 -0.770
N 1.779 0.366 0.027
C -2.584 -1.430 -0.975
C -1.561 -0.504 -0.385
H -0.050 -1.485 -1.603
O 0.701 0.075 1.992
F -2.469 -2.670 -0.479

Structure: CC(=O)NN1CC[C@@H](C(F)(F)F)C1